## Reaction energies (computed, isolated molecules, 298.15 K, ±0.6 kcal/mol)

reaction: heat of reaction (kcal/mol)
- OCc1coc(Cl)n1 + O[N+](=O)[O-] -> O=[N+]([O-])c1oc(Cl)nc1CO + O: -22.1
- OCc1coc(Cl)n1 + ClCl -> OC(Cl)c1coc(Cl)n1 + Cl: -31.8
- OCc1coc(F)n1 -> O=Cc1coc(F)n1 + [H][H]: 17.5
- OCc1coc(F)n1 + O[N+](=O)[O-] -> O=[N+]([O-])c1oc(F)nc1CO + O: -21.9
- OCc1coc(O)n1 + C -> CO + Cc1coc(O)n1: 4.2
- OCc1coc(O)n1 -> O=Cc1coc(O)n1 + [H][H]: 16.9